## Conformers, calculated (gas phase, atoms numbered as in the SMILES, hydrogens last, ±0.1 kcal/mol)

### C=CC/C=C/C=C/C=C\CN

conformer	shape	energy above the lowest (kcal/mol)
1	C1-C2-C3-C4 -117°; C2-C3-C4-C5 -117°; C4-C5-C6-C7 -180°; C6-C7-C8-C9 180°; C8-C9-C10-N11 -112°	0.00
2	C1-C2-C3-C4 117°; C2-C3-C4-C5 117°; C4-C5-C6-C7 -180°; C6-C7-C8-C9 -180°; C8-C9-C10-N11 -124°	0.03
3	C1-C2-C3-C4 10°; C2-C3-C4-C5 -116°; C4-C5-C6-C7 -180°; C6-C7-C8-C9 180°; C8-C9-C10-N11 125°	0.17
4	C1-C2-C3-C4 -117°; C2-C3-C4-C5 10°; C4-C5-C6-C7 179°; C6-C7-C8-C9 180°; C8-C9-C10-N11 112°	0.23
5	C1-C2-C3-C4 120°; C2-C3-C4-C5 -120°; C4-C5-C6-C7 -180°; C6-C7-C8-C9 180°; C8-C9-C10-N11 115°	0.50

### CC(=O)NCC[C@H](C)C#N

conformer	shape	energy above the lowest (kcal/mol)
1	C1-C2-N4-C5 177°; C2-N4-C5-C6 74°; N4-C5-C6-C7 54°; C5-C6-C7-C8 176°	0.00
2	C1-C2-N4-C5 178°; C2-N4-C5-C6 99°; N4-C5-C6-C7 -65°; C5-C6-C7-C8 -69°	0.48
3	C1-C2-N4-C5 172°; C2-N4-C5-C6 -76°; N4-C5-C6-C7 -79°; C5-C6-C7-C8 176°	0.49
4	C1-C2-N4-C5 174°; C2-N4-C5-C6 -110°; N4-C5-C6-C7 60°; C5-C6-C7-C8 54°	0.54
5	C1-C2-N4-C5 179°; C2-N4-C5-C6 -76°; N4-C5-C6-C7 178°; C5-C6-C7-C8 -176°	0.66

### CS(=O)(=O)CC(=O)Nc1cccc(O)c1

conformer	shape	energy above the lowest (kcal/mol)
1	C1-S2-C5-C6 55°; S2-C5-C6-O7 -130°; C5-C6-N8-C9 -179°; C6-N8-C9-C10 173°; C12-C13-O14-H25 180°; hydrogen bond N8-H···O4 2.03 Å	0.00
2	C1-S2-C5-C6 54°; S2-C5-C6-O7 -128°; C5-C6-N8-C9 -178°; C6-N8-C9-C10 172°; C12-C13-O14-H25 1°; hydrogen bond N8-H···O4 2.05 Å	0.71
3	C1-S2-C5-C6 54°; S2-C5-C6-O7 -128°; C5-C6-N8-C9 -179°; C6-N8-C9-C10 -8°; C12-C13-O14-H25 -1°; hydrogen bond N8-H···O3 2.05 Å	0.76
4	C1-S2-C5-C6 55°; S2-C5-C6-O7 -128°; C5-C6-N8-C9 -178°; C6-N8-C9-C10 -9°; C12-C13-O14-H25 180°; hydrogen bond N8-H···O3 2.04 Å	0.99
5	C1-S2-C5-C6 -179°; S2-C5-C6-O7 -138°; C5-C6-N8-C9 178°; C6-N8-C9-C10 178°; C12-C13-O14-H25 0°; hydrogen bond N8-H···O4 2.01 Å	2.71

### CS(=O)(=O)[C@H]1CC[C@H](N(O)/C=C\c2cnoc2)C[C@H]2[C@H]1SC[C@@H]2F

conformer	shape	energy above the lowest (kcal/mol)
1	C1-S2-C5-C6 150°; C7-C8-N9-O10 -56°; C8-N9-O10-H34 -127°; C8-N9-C11-C12 78°; C11-C12-C13-C14 -179°	0.00
2	C1-S2-C5-C6 150°; C7-C8-N9-O10 -56°; C8-N9-O10-H34 -126°; C8-N9-C11-C12 75°; C11-C12-C13-C14 13°	0.06
3	C1-S2-C5-C6 144°; C7-C8-N9-O10 67°; C8-N9-O10-H34 -140°; C8-N9-C11-C12 118°; C11-C12-C13-C14 -177°	1.33
4	C1-S2-C5-C6 144°; C7-C8-N9-O10 -174°; C8-N9-O10-H34 -72°; C8-N9-C11-C12 -162°; C11-C12-C13-C14 165°	2.78
5	C1-S2-C5-C6 145°; C7-C8-N9-O10 180°; C8-N9-O10-H34 -133°; C8-N9-C11-C12 113°; C11-C12-C13-C14 178°	3.76

### C#CON(C=C)[C@H]1[C@H]2[C@@H](CC[C@@H](CC)[C@]1(C)C(=O)O)OC[C@H]2N

conformer	shape	energy above the lowest (kcal/mol)
1	C2-O3-N4-C5 100°; O3-N4-C5-C6 -15°; O3-N4-C7-C8 -39°; C11-C12-C13-C14 62°; C12-C15-C17-O18 115°	0.00
2	C2-O3-N4-C5 -102°; O3-N4-C5-C6 12°; O3-N4-C7-C8 86°; C11-C12-C13-C14 -78°; C12-C15-C17-O18 125°	0.54
3	C2-O3-N4-C5 -98°; O3-N4-C5-C6 15°; O3-N4-C7-C8 -71°; C11-C12-C13-C14 -82°; C12-C15-C17-O18 -45°	0.61
4	C2-O3-N4-C5 -104°; O3-N4-C5-C6 -163°; O3-N4-C7-C8 -75°; C11-C12-C13-C14 -85°; C12-C15-C17-O18 -34°	3.91
5	C2-O3-N4-C5 -86°; O3-N4-C5-C6 -167°; O3-N4-C7-C8 100°; C11-C12-C13-C14 -83°; C12-C15-C17-O18 -51°; hydrogen bond N23-H···O3 2.26 Å	5.43

### C#CON(C=C)[C@H]1[C@H]2[C@@H](N)CO[C@H]2CC[C@H](CC)[C@@]1(C)C(=O)O

conformer	shape	energy above the lowest (kcal/mol)
1	C2-O3-N4-C5 -143°; O3-N4-C5-C6 17°; O3-N4-C7-C8 72°; C8-C9-N10-H31 165°; C15-C16-C17-C18 74°	0.00
2	C2-O3-N4-C5 -80°; O3-N4-C5-C6 -158°; O3-N4-C7-C8 -85°; C8-C9-N10-H31 59°; C15-C16-C17-C18 -40°	0.10
3	C2-O3-N4-C5 -90°; O3-N4-C5-C6 10°; O3-N4-C7-C8 -90°; C8-C9-N10-H31 59°; C15-C16-C17-C18 74°	0.67
4	C2-O3-N4-C5 -96°; O3-N4-C5-C6 10°; O3-N4-C7-C8 -78°; C8-C9-N10-H31 167°; C15-C16-C17-C18 75°	0.97
5	C2-O3-N4-C5 -98°; O3-N4-C5-C6 11°; O3-N4-C7-C8 -75°; C8-C9-N10-H31 -61°; C15-C16-C17-C18 177°; hydrogen bond N10-H···O22 1.98 Å	2.55